A relaxed molecule, calculated positions (Å). Atoms in no particular order

atom x y z
C1 -0.432 2.250 -0.430
C2 -0.161 1.010 -1.159
C3 0.335 -1.284 -2.704
C4 -0.329 0.761 2.882
C5 0.015 -0.084 -3.321
H6 -0.043 -0.030 -4.399
H7 -0.750 3.487 1.209
C8 0.411 -1.344 -1.309
C9 -0.541 2.472 0.895
C10 0.165 -0.203 -0.544
H11 0.396 -1.047 3.674
H12 1.255 -4.535 0.366
C13 -0.208 -0.194 3.977
C14 -0.419 1.523 1.946
H15 0.233 -0.268 0.529
C16 -0.227 1.050 -2.557
C17 1.013 -3.618 -0.112
C18 0.741 -2.578 -0.659
H19 0.260 0.268 4.843
H20 -0.575 3.116 -1.065
H21 0.524 -2.174 -3.287
H22 -0.474 1.984 -3.045
H23 -1.188 -0.562 4.275

Bonds of each atom but hydrogen, with their lengths:
C1: C2 1.464, C9 1.348, H20 1.083
C2: C1 1.464, C10 1.399, C16 1.400
C3: C5 1.387, C8 1.398, H21 1.081
C4: C13 1.458, C14 1.210
C5: C3 1.387, H6 1.081, C16 1.389
C8: C3 1.398, C10 1.396, C18 1.433
C9: C1 1.348, H7 1.083, C14 1.421
C10: C2 1.399, C8 1.396, H15 1.077
C13: C4 1.458, H11 1.088, H19 1.087, H23 1.088
C14: C4 1.210, C9 1.421
C16: C2 1.400, C5 1.389, H22 1.082
C17: H12 1.062, C18 1.206
C18: C8 1.433, C17 1.206

Double bond: C1=C9
Triple bonds: C4#C14, C17#C18
Aromatic bonds: C2:C10, C2:C16, C3:C5, C3:C8, C5:C16, C8:C10

SMILES: C#Cc1cccc(/C=C\C#CC)c1

Atoms in the order of the SMILES: C17, C18, C8, C3, C5, C16, C2, C1, C9, C14, C4, C13, C10